Conformers of O=C(Cc1cnccn1)[C@@]12CCS[C@H]1CCCC[C@H]2OC(F)(F)F, calculated (isolated molecules, atoms numbered as in the SMILES, hydrogens last, ±0.1 kcal/mol)

| conformer | shape | ΔE (kcal/mol) |
| --- | --- | --- |
| 1 | O1-C2-C3-C4 71°; C2-C3-C4-C5 -70°; O1-C2-C10-C11 -116°; C18-C19-O20-C21 -106°; C19-O20-C21-F22 58° | 0.00 |
| 2 | O1-C2-C3-C4 -35°; C2-C3-C4-C5 103°; O1-C2-C10-C11 -93°; C18-C19-O20-C21 -102°; C19-O20-C21-F22 -63° | 0.06 |
| 3 | O1-C2-C3-C4 0°; C2-C3-C4-C5 -81°; O1-C2-C10-C11 -161°; C18-C19-O20-C21 -102°; C19-O20-C21-F22 -63° | 0.52 |
| 4 | O1-C2-C3-C4 29°; C2-C3-C4-C5 -96°; O1-C2-C10-C11 118°; C18-C19-O20-C21 -99°; C19-O20-C21-F22 176° | 0.68 |
| 5 | O1-C2-C3-C4 -2°; C2-C3-C4-C5 75°; O1-C2-C10-C11 -165°; C18-C19-O20-C21 -101°; C19-O20-C21-F22 57° | 0.83 |